Reaction enthalpies from bond strengths (calculated, isolated molecules, 298.15 K, bond dissociation enthalpies in kcal/mol, machine-learned potential, ±0.5 kcal/mol)

COP(=O)(CCCSC)OC + C -> CC + COP(=O)(O)CCCSC: ΔH -9.4 kcal/mol
  broken: C-O in COP(=O)(CCCSC)OC 90.1, C-H in C 104.7
  formed: C-C in CC 90.0, O-H in COP(=O)(O)CCCSC 114.2